**Calculated bond strengths of O=C(O)CBCBr (isolated molecules, 298.15 K, ±0.019 eV)**

bond: radicals formed | bond dissociation enthalpy (eV)
C-O: O=[C]CBCBr + [OH] (hydroxyl radical) | 4.724
C-C: O=[C]O + [CH2]BCBr | 3.764
C-B: [CH2]C(=O)O + [BH]CBr | 4.405
C-B: [BH]CC(=O)O + [CH2]Br | 4.565
C-Br: [CH2]BCC(=O)O + [Br] (bromine atom) | 2.763
O-H: [O]C(=O)CBCBr + [H] (hydrogen atom) | 4.751
C-H: O=C(O)[CH]BCBr + [H] (hydrogen atom) | 4.000
B-H: O=C(O)C[B]CBr + [H] (hydrogen atom) | 4.578
C-H: O=C(O)CB[CH]Br + [H] (hydrogen atom) | 3.941